Vibrations, computed (gas phase, harmonic):

C#C[C@@H]1C[C@@H](S)N[C@H](/C=C\[C@@H](O)Cc2csnc2S)C1, C14H18N2OS3:

Vibrational wavenumbers, cm⁻¹: 14, 22, 40, 50, 59, 88, 96, 107, 137, 147, 182, 197, 205, 219, 232, 240, 253, 278, 312, 327, 347, 357, 368, 391, 399, 458, 463, 480, 496, 507, 510, 590, 613, 628, 634, 649, 649, 650, 708, 759, 766, 801, 807, 826, 861, 867, 875, 889, 917, 922, 950, 982, 994, 1007, 1023, 1077, 1080, 1086, 1094, 1116, 1130, 1146, 1158, 1168, 1190, 1199, 1228, 1266, 1281, 1287, 1302, 1318, 1322, 1341, 1354, 1364, 1371, 1386, 1392, 1400, 1404, 1427, 1445, 1475, 1487, 1490, 1497, 1568, 1709, 2172, 2703, 2710, 2963, 3019, 3034, 3046, 3050, 3076, 3080, 3097, 3104, 3119, 3121, 3160, 3234, 3463, 3515, 3820
Zero-point energy: 186.4 kcal/mol
Entropy at 298.15 K (vibrations below 60 cm^-1 counted as 60): 629.5 J/(mol K)
Rotational constants (GHz): 0.332, 0.214, 0.175

C#C[C@@H]1C[C@@H](S)N[C@H](/C=C\[C@H](O)Cc2csnc2S)C1, C14H18N2OS3:

Vibrational wavenumbers, cm⁻¹: 25, 31, 46, 56, 78, 85, 98, 123, 133, 152, 158, 200, 209, 212, 222, 246, 257, 296, 314, 318, 352, 355, 364, 378, 418, 457, 467, 484, 496, 507, 517, 582, 619, 629, 634, 648, 649, 697, 719, 761, 767, 803, 816, 819, 857, 863, 868, 890, 918, 925, 932, 978, 1001, 1004, 1047, 1057, 1065, 1071, 1088, 1098, 1123, 1144, 1158, 1168, 1193, 1206, 1235, 1266, 1290, 1296, 1304, 1309, 1322, 1343, 1356, 1376, 1386, 1388, 1396, 1399, 1405, 1412, 1458, 1476, 1487, 1490, 1494, 1574, 1712, 2172, 2709, 2714, 2940, 3020, 3023, 3045, 3054, 3073, 3077, 3097, 3106, 3119, 3138, 3164, 3236, 3464, 3510, 3832
Zero-point energy: 186.6 kcal/mol
Entropy at 298.15 K (vibrations below 60 cm^-1 counted as 60): 626.3 J/(mol K)
Rotational constants (GHz): 0.335, 0.218, 0.181

C#C[C@@H]1C[C@@H](S)O[C@H]2C[C@](N)(F)C[C@@H]12, C10H14FNOS:

Vibrational wavenumbers, cm⁻¹: 45, 82, 91, 131, 159, 186, 219, 223, 268, 299, 314, 347, 377, 389, 398, 437, 469, 494, 516, 571, 636, 650, 653, 685, 707, 787, 813, 825, 839, 863, 883, 899, 921, 936, 978, 997, 1030, 1065, 1067, 1078, 1097, 1134, 1144, 1197, 1220, 1229, 1238, 1259, 1288, 1307, 1314, 1324, 1344, 1364, 1380, 1385, 1393, 1408, 1412, 1468, 1482, 1487, 1672, 2169, 2711, 3023, 3034, 3044, 3059, 3067, 3074, 3085, 3116, 3132, 3145, 3461, 3517, 3607
Zero-point energy: 143.1 kcal/mol
Entropy at 298.15 K (vibrations below 60 cm^-1 counted as 60): 477.4 J/(mol K)
Rotational constants (GHz): 0.868, 0.452, 0.343